## Proton affinities (calculated, gas phase, 298.15 K, machine-learned potential, ±2 kJ/mol)

### CC(=O)NC(O)C(=O)OCC1CC1

ion formed: atom, proton affinity (kJ/mol)
- CC(=[OH+])NC(O)C(=O)OCC1CC1: O, 901

### CC(=O)NC(O)C(=O)OCCc1ccccc1

- CC(=[OH+])NC(O)C(=O)OCCc1ccccc1: O, 913

### CC(=O)NC(O)C(=O)OCN

- CC(=O)NC(O)C(=O)OC[NH3+]: N, 921
- CC(=[OH+])NC(O)C(=O)OCN: O, 905